Enthalpies of isomers (calculated, gas phase, 298.15 K)

**C4H12N2OSi (±0.18 kcal/mol)**

isomer,ΔH relative to the lowest isomer listed (kcal/mol)
CO/C(CN)=N/C[SiH3],0.0
CO/C(CN)=N\C[SiH3],2.1

**C10H14Cl2O4 (±0.3 kcal/mol)**

isomer,ΔH relative to the lowest isomer listed (kcal/mol)
C=CCCO[C@]1(C(=O)OC)O[C@H](Cl)C[C@H]1Cl,0.0
C=CCCO[C@]1(C(=O)OC)O[C@@H](Cl)C[C@@H]1Cl,1.4
C=CCCO[C@]1(C(=O)OC)O[C@H](Cl)C[C@@H]1Cl,1.5
C=CCCO[C@]1(C(=O)OC)O[C@@H](Cl)C[C@H]1Cl,1.9

**C6H11PS (±0.4 kcal/mol)**

isomer,ΔH relative to the lowest isomer listed (kcal/mol)
C=CC(=S)CP(C)C,0.0
CP(C)/C=C/C=C/S,1.1
CSC=C=CP(C)C,15.6
CP(C)CC=C=CS,17.2

**C12H15ClFNO2 (±0.3 kcal/mol)**

isomer,ΔH relative to the lowest isomer listed (kcal/mol)
OCC[C@H]1O[C@@](Cl)(NCc2ccccc2)[C@@H]1F,0.0
OCC[C@H]1O[C@@](Cl)(NCc2ccccc2)[C@H]1F,0.6
OCC[C@H]1O[C@](Cl)(NCc2ccccc2)[C@@H]1F,0.6
OCC[C@H]1O[C@](Cl)(NCc2ccccc2)[C@H]1F,0.7